**Calculated heats of reaction (gas phase, 298.15 K, from a machine-learned potential, ±0.7 kcal/mol)**

{"reaction": "CC(C)(CCl)c1ccc(Br)s1 + hydrogen chloride, Cl → CC(C)(C)c1ccc(Br)s1 + chlorine, ClCl", "type": "reverse of the chlorination of a saturated carbon", "reaction_enthalpy_kcal_per_mol": 28.2}
{"reaction": "COC(O)C1COC([N+](=O)[O-])C1 → O=CC1COC([N+](=O)[O-])C1 + methanol, CO", "type": "reverse of the addition of methanol to the carbonyl group", "reaction_enthalpy_kcal_per_mol": 13.8}
{"reaction": "OCc1cc2c(Cl)cccc2cn1 + hydrogen chloride, Cl → OCc1cc2ccccc2cn1 + chlorine, ClCl", "type": "reverse of the chlorination of the aromatic ring", "reaction_enthalpy_kcal_per_mol": 28.9}
{"reaction": "COCC1(Cl)CN1P(C)C + hydrogen chloride, Cl → COCC1CN1P(C)C + chlorine, ClCl", "type": "reverse of the chlorination of a saturated carbon", "reaction_enthalpy_kcal_per_mol": 29.0}
{"reaction": "CC(=O)OC(N)(Cl)C(=O)OCCN + hydrogen chloride, Cl → CC(=O)OC(N)C(=O)OCCN + chlorine, ClCl", "type": "reverse of the chlorination of a saturated carbon", "reaction_enthalpy_kcal_per_mol": 25.9}
{"reaction": "COC(=O)NCC(=O)O + ammonia, N → COC(=O)NCC(N)=O + water, O", "type": "reverse of the hydrolysis of the C(=O)-N bond", "reaction_enthalpy_kcal_per_mol": -2.4}
{"reaction": "CC(O)CC=CO → CC=CC=CO + water, O", "type": "reverse of the addition of water to the C=C bond", "reaction_enthalpy_kcal_per_mol": 8.6}
{"reaction": "CS(=O)(=O)C1CCN(C(=O)O)C(Cl)C1 + hydrogen chloride, Cl → CS(=O)(=O)C1CCN(C(=O)O)CC1 + chlorine, ClCl", "type": "reverse of the chlorination of a saturated carbon", "reaction_enthalpy_kcal_per_mol": 32.6}
{"reaction": "C#CC(C)C=CC(F)(F)F → C#CC(=C)C=CC(F)(F)F + hydrogen, [H][H]", "type": "reverse of the hydrogenation of the C=C bond", "reaction_enthalpy_kcal_per_mol": 24.2}
{"reaction": "C[Si](C)(C=NOC(=O)CB(O)O)CCl + hydrogen chloride, Cl → C[Si](C)(C)C=NOC(=O)CB(O)O + chlorine, ClCl", "type": "reverse of the chlorination of a saturated carbon", "reaction_enthalpy_kcal_per_mol": 24.6}
{"reaction": "COC(=O)c1cc(CO)on1 + water, O → O=C(O)c1cc(CO)on1 + methanol, CO", "type": "reverse of the esterification with methanol", "reaction_enthalpy_kcal_per_mol": 5.1}